One bond to hydrogen stretched or pressed, calculated positions (bohr) and forces (hartree/bohr, ±0.00018). Atoms in the order of the SMILES, hydrogens last

molecule                          bond     relaxed length (bohr)  length (bohr)  force on H, away from its neighbour (hartree/bohr)  energy above the relaxed shape (hartree)
C1=C(c2ccccc2)[C@@H]1C1CC1        C11–H22  2.042                  2.247          -0.0537                                             0.0061
CN(/C=C\Cl)CCF                    C7–H16   2.061                  1.812          0.1245                                              0.0136
F[C@@H]1C[C@@H]1C(F)(F)F          C4–H12   2.042                  2.450          -0.0817                                             0.0205
C[C@@H](C=O)CCC(=O)O              C1–H11   2.060                  1.895          0.0724                                              0.0055
O=C(O)C[C@@H]1CC[C@@H](Br)C1      C5–H14   2.061                  2.472          -0.0744                                             0.0189
C=C[C@@H](Oc1ccccc1)S/C=C\C(N)=O  C2–H19   2.045                  2.453          -0.0808                                             0.0201

# C1=C(c2ccccc2)[C@@H]1C1CC1

24
positions, forces
C 0.836 -3.768 -2.457 0.0003 0.0003 0.0000
C 0.607 -2.115 -0.651 0.0007 -0.0003 -0.0007
C -0.626 -1.257 1.628 -0.0001 0.0004 0.0005
C -2.662 -2.615 2.630 -0.0002 0.0000 0.0000
C -3.849 -1.796 4.818 -0.0003 -0.0007 -0.0003
C -3.021 0.386 6.034 0.0003 0.0004 0.0002
C -0.996 1.742 5.054 0.0002 0.0002 -0.0002
C 0.198 0.926 2.861 -0.0002 -0.0005 0.0002
C 2.672 -1.595 -2.540 -0.0003 -0.0006 0.0009
C 2.441 0.451 -4.487 -0.0010 -0.0003 0.0002
C 0.156 2.123 -4.526 -0.0333 -0.0078 0.0356
C 2.668 3.177 -3.712 -0.0008 0.0002 0.0008
H 0.234 -5.485 -3.355 0.0000 0.0001 0.0000
H -3.298 -4.307 1.675 0.0001 0.0003 0.0001
H -5.421 -2.856 5.578 0.0001 0.0001 0.0000
H -3.951 1.023 7.737 0.0000 0.0000 0.0000
H -0.347 3.435 5.995 0.0000 -0.0002 -0.0001
H 1.780 1.966 2.093 0.0000 0.0000 0.0000
H 4.612 -1.968 -1.962 -0.0001 0.0001 -0.0001
H 3.248 -0.012 -6.312 -0.0005 0.0000 0.0003
H -0.590 2.706 -6.332 -0.0014 -0.0002 0.0009
H -1.390 1.777 -2.933 0.0367 0.0082 -0.0383
H 3.626 4.469 -4.967 -0.0002 0.0002 -0.0001
H 2.925 3.564 -1.725 0.0002 0.0000 0.0001

# CN(/C=C\Cl)CCF

17
positions, forces
C -3.263 -0.766 -1.365 0.0001 -0.0005 -0.0004
N -1.376 -0.032 0.495 -0.0009 0.0003 0.0007
C -0.909 2.512 0.683 0.0008 0.0001 0.0004
C 0.951 3.882 1.741 -0.0007 -0.0004 -0.0005
Cl 3.625 2.798 3.292 0.0002 0.0000 0.0003
C 0.591 -1.875 0.988 -0.0005 0.0016 -0.0009
C 2.695 -1.908 -0.947 -0.0881 0.0719 -0.0341
F 1.799 -2.868 -3.226 -0.0016 -0.0007 -0.0029
H -3.923 -2.666 -0.934 0.0002 0.0003 0.0000
H -4.867 0.513 -1.243 0.0000 0.0000 0.0000
H -2.531 -0.757 -3.296 -0.0002 0.0000 0.0003
H -2.389 3.659 -0.142 -0.0002 0.0001 -0.0002
H 0.831 5.910 1.705 0.0000 0.0001 0.0001
H 1.412 -1.525 2.838 -0.0002 0.0000 0.0000
H -0.293 -3.736 1.034 0.0000 0.0000 0.0000
H 4.049 -2.976 -0.392 0.0928 -0.0741 0.0374
H 3.414 -0.015 -1.307 -0.0017 0.0011 -0.0002

# F[C@@H]1C[C@@H]1C(F)(F)F

12
positions, forces
F -0.407 -0.515 -3.796 0.0001 -0.0003 0.0001
C -0.775 1.232 -1.948 -0.0028 0.0009 0.0005
C 1.431 1.977 -0.387 -0.0006 0.0007 0.0016
C -0.665 0.393 0.743 -0.0472 0.0343 0.0460
C -0.165 -2.301 1.410 -0.0033 0.0001 0.0044
F 1.711 -3.324 0.076 0.0000 0.0009 -0.0003
F -2.217 -3.732 1.059 0.0002 0.0000 -0.0004
F 0.461 -2.503 3.858 0.0006 -0.0003 -0.0006
H -2.187 2.605 -2.477 0.0004 0.0000 -0.0001
H 1.619 3.914 0.212 0.0002 0.0002 -0.0003
H 3.165 0.982 -0.791 0.0002 -0.0002 0.0005
H -2.234 1.447 2.302 0.0521 -0.0363 -0.0515

# C[C@@H](C=O)CCC(=O)O

19
positions, forces
C -2.978 0.453 -3.728 -0.0428 0.0272 0.0460
C -2.130 -0.258 -1.055 -0.0004 0.0006 0.0007
C -2.497 -3.067 -0.740 -0.0002 -0.0002 0.0001
O -0.836 -4.567 -0.297 -0.0001 0.0002 -0.0001
C 0.569 0.582 -0.526 -0.0005 -0.0005 -0.0006
C 1.310 0.298 2.230 0.0006 -0.0002 0.0004
C 3.929 1.262 2.747 0.0002 0.0003 -0.0006
O 5.330 2.210 1.228 -0.0004 -0.0002 0.0004
O 4.575 0.948 5.195 0.0003 0.0002 0.0002
H -2.969 2.497 -3.956 -0.0009 0.0002 0.0009
H -1.802 -0.293 -5.013 0.0451 -0.0286 -0.0489
H -4.882 -0.227 -4.125 -0.0006 0.0007 0.0010
H -3.430 0.641 0.285 0.0000 0.0000 0.0004
H -4.466 -3.725 -0.998 0.0001 0.0000 0.0001
H 1.862 -0.513 -1.700 0.0000 0.0001 0.0002
H 0.783 2.551 -1.092 0.0001 0.0003 0.0000
H 1.242 -1.672 2.826 -0.0002 0.0000 -0.0001
H 0.022 1.332 3.468 -0.0001 0.0000 0.0000
H 6.268 1.609 5.362 -0.0003 -0.0001 0.0000

# O=C(O)C[C@@H]1CC[C@@H](Br)C1

21
positions, forces
O 1.742 1.170 -3.602 -0.0001 -0.0004 0.0000
C 1.678 -1.105 -3.638 0.0006 0.0015 -0.0007
O 2.558 -2.453 -5.617 -0.0004 0.0000 0.0008
C 0.664 -2.812 -1.604 -0.0013 -0.0036 0.0025
C -0.432 -1.458 0.681 -0.0237 -0.0449 0.0388
C -2.615 0.404 0.071 -0.0008 -0.0022 0.0022
C -1.824 2.949 1.209 0.0002 0.0001 0.0004
C 0.012 2.254 3.304 0.0001 0.0002 0.0007
Br -1.855 1.073 6.295 0.0000 0.0002 -0.0001
C 1.520 0.088 2.182 -0.0019 -0.0026 0.0025
H 3.174 -1.238 -6.831 -0.0001 0.0000 0.0002
H -0.753 -4.020 -2.493 0.0002 0.0001 0.0001
H 2.203 -4.074 -1.052 -0.0003 0.0002 -0.0002
H -1.319 -3.216 2.176 0.0274 0.0524 -0.0451
H -4.359 -0.258 0.938 0.0000 0.0004 -0.0002
H -2.946 0.574 -1.951 0.0003 -0.0005 -0.0004
H -0.762 4.034 -0.187 0.0000 0.0000 -0.0002
H -3.402 4.088 1.868 0.0001 -0.0002 -0.0001
H 1.147 3.812 4.004 -0.0002 -0.0004 -0.0003
H 2.515 -1.025 3.594 0.0002 0.0002 -0.0001
H 2.906 0.920 0.900 -0.0002 -0.0003 -0.0008

# C=C[C@@H](Oc1ccccc1)S/C=C\C(N)=O

29
positions, forces
C 5.724 2.869 -1.931 0.0012 0.0040 0.0040
C 3.896 3.766 -0.451 0.0158 0.0509 0.0476
C 1.212 2.895 -0.493 -0.0013 0.0028 0.0035
O 0.936 1.059 -2.386 0.0015 0.0001 -0.0001
C -1.439 0.471 -3.233 -0.0006 0.0000 -0.0003
C -3.663 1.548 -2.343 0.0000 -0.0004 -0.0002
C -5.959 0.805 -3.403 0.0001 0.0002 0.0000
C -6.050 -0.985 -5.314 0.0000 0.0002 0.0003
C -3.807 -2.057 -6.180 0.0000 -0.0001 0.0000
C -1.512 -1.339 -5.148 0.0005 0.0002 0.0001
S 0.214 1.797 2.651 0.0001 -0.0003 0.0002
C 2.318 -0.700 2.903 -0.0004 -0.0003 0.0005
C 2.496 -2.295 4.869 -0.0001 0.0006 -0.0004
C 0.863 -2.039 7.101 -0.0002 0.0001 -0.0001
N 1.246 -3.769 8.972 -0.0004 0.0005 0.0001
O -0.709 -0.358 7.287 0.0002 -0.0002 0.0001
H 5.348 1.430 -3.328 -0.0009 -0.0002 0.0002
H 7.627 3.586 -1.765 0.0000 -0.0003 -0.0004
H 4.370 5.496 1.222 -0.0161 -0.0571 -0.0548
H -0.032 4.510 -0.843 0.0002 -0.0002 -0.0001
H -3.660 2.908 -0.825 -0.0001 0.0001 0.0001
H -7.684 1.642 -2.700 -0.0001 0.0000 0.0000
H -7.841 -1.546 -6.114 -0.0001 -0.0001 -0.0001
H -3.846 -3.457 -7.667 0.0000 0.0000 0.0000
H 0.247 -2.146 -5.802 -0.0002 0.0001 0.0002
H 3.546 -0.948 1.287 0.0001 0.0001 -0.0002
H 3.880 -3.797 4.797 0.0002 -0.0002 0.0000
H 2.326 -5.295 8.684 0.0002 -0.0003 0.0000
H 0.033 -3.765 10.429 0.0000 -0.0001 0.0000